Calculated bond strengths (gas phase, 298.15 K, ±0.6 kcal/mol)

CC(=O)NC(CO)CCN

bond	radicals formed	bond dissociation enthalpy (kcal/mol)
N-H	CC(=O)[N]C(CO)CCN + hydrogen atom ([H])	107.6
O-H	CC(=O)NC(C[O])CCN + hydrogen atom ([H])	105.5
N-H	CC(=O)NC(CO)CC[NH] + hydrogen atom ([H])	99.8
C-H	CC(=O)NC([CH]CN)CO + hydrogen atom ([H])	99.5
C-H	[CH2]C(=O)NC(CO)CCN + hydrogen atom ([H])	98.4
C-N	acetyl radical (C[C]=O) + [NH]C(CO)CCN	97.9
C-N	CC([NH])=O + NCC[CH]CO	97.5
C-O	[CH2]C(CCN)NC(C)=O + hydroxyl radical ([OH])	97.0
C-H	CC(=O)NC(CO)C[CH]N + hydrogen atom ([H])	92.4
C-H	CC(=O)NC([CH]O)CCN + hydrogen atom ([H])	91.9
C-H	CC(=O)N[C](CO)CCN + hydrogen atom ([H])	91.2
C-C	methyl radical ([CH3]) + NCCC(CO)N[C]=O	89.0
C-N	[CH2]CC(CO)NC(C)=O + amino radical ([NH2])	87.9
C-C	CC(=O)N[CH]CO + [CH2]CN	86.3
C-C	[CH2]C(CO)NC(C)=O + [CH2]N	85.0
C-C	CC(=O)N[CH]CCN + [CH2]O	81.1

CN(c1ccc(NC(=O)C2CCCCC2)nn1)C(C)(C)C

bond	radicals formed	bond dissociation enthalpy (kcal/mol)
C-H	CN(c1c[c]c(NC(=O)C2CCCCC2)nn1)C(C)(C)C + hydrogen atom ([H])	112.3
C-N	CN(c1cc[c]nn1)C(C)(C)C + [NH]C(=O)C1CCCCC1	111.9
C-H	CN(c1[c]cc(NC(=O)C2CCCCC2)nn1)C(C)(C)C + hydrogen atom ([H])	109.2
C-H	[CH2]C(C)(C)N(C)c1ccc(NC(=O)C2CCCCC2)nn1 + hydrogen atom ([H])	102.0
N-H	CN(c1ccc([N]C(=O)C2CCCCC2)nn1)C(C)(C)C + hydrogen atom ([H])	100.0
C-H	CN(c1ccc(NC(=O)C2[CH]CCCC2)nn1)C(C)(C)C + hydrogen atom ([H])	99.6
C-H	CN(c1ccc(NC(=O)C2CC[CH]CC2)nn1)C(C)(C)C + hydrogen atom ([H])	99.2
C-H	CN(c1ccc(NC(=O)C2C[CH]CCC2)nn1)C(C)(C)C + hydrogen atom ([H])	98.9
C-N	C[N]C(C)(C)C + O=C(Nc1cc[c]nn1)C1CCCCC1	92.6
C-H	CN(c1ccc(NC(=O)[C]2CCCCC2)nn1)C(C)(C)C + hydrogen atom ([H])	91.8
C-H	[CH2]N(c1ccc(NC(=O)C2CCCCC2)nn1)C(C)(C)C + hydrogen atom ([H])	90.1
C-C	CN(c1ccc(N[C]=O)nn1)C(C)(C)C + [CH]1CCCCC1	87.9
C-N	CN(c1ccc([NH])nn1)C(C)(C)C + O=[C]C1CCCCC1	84.3
C-C	C[C](C)N(C)c1ccc(NC(=O)C2CCCCC2)nn1 + methyl radical ([CH3])	80.4
C-N	methyl radical ([CH3]) + CC(C)(C)[N]c1ccc(NC(=O)C2CCCCC2)nn1	69.0
C-N	C[N]c1ccc(NC(=O)C2CCCCC2)nn1 + tert-butyl radical (C[C](C)C)	66.7

COCc1ccc(C(F)(F)F)cc1

bond	radicals formed	bond dissociation enthalpy (kcal/mol)
C-F	COCc1ccc([C](F)F)cc1 + fluorine atom ([F])	119.3
C-H	COCc1c[c]c(C(F)(F)F)cc1 + hydrogen atom ([H])	113.9
C-H	COCc1[c]cc(C(F)(F)F)cc1 + hydrogen atom ([H])	113.1
C-C	COCc1cc[c]cc1 + F[C](F)F	110.8
C-C	[CH2]OC + FC(F)(F)c1cc[c]cc1	99.4
C-H	[CH2]OCc1ccc(C(F)(F)F)cc1 + hydrogen atom ([H])	96.8
C-O	methyl radical ([CH3]) + [O]Cc1ccc(C(F)(F)F)cc1	83.9
C-H	CO[CH]c1ccc(C(F)(F)F)cc1 + hydrogen atom ([H])	82.4
C-O	methoxy radical (C[O]) + [CH2]c1ccc(C(F)(F)F)cc1	72.7

C[SiH2]c1ccc([N+](=O)[O-])cc1

bond	radicals formed	bond dissociation enthalpy (kcal/mol)
C-H	C[SiH2]c1c[c]c([N+](=O)[O-])cc1 + hydrogen atom ([H])	115.2
C-H	C[SiH2]c1[c]cc([N+](=O)[O-])cc1 + hydrogen atom ([H])	111.7
C-H	[CH2][SiH2]c1ccc([N+](=O)[O-])cc1 + hydrogen atom ([H])	101.7
C-Si	C[SiH2] + O=[N+]([O-])c1cc[c]cc1	100.3
Si-H	C[SiH]c1ccc([N+](=O)[O-])cc1 + hydrogen atom ([H])	91.3
C-Si	methyl radical ([CH3]) + O=[N+]([O-])c1ccc([SiH2])cc1	88.5
C-N	C[SiH2]c1cc[c]cc1 + O=[N+][O-]	73.2

CC(C)c1ccc2ccc(C=O)cc2n1

bond	radicals formed	bond dissociation enthalpy (kcal/mol)
C-H	CC(C)c1ccc2ccc(C=O)[c]c2n1 + hydrogen atom ([H])	115.5
C-H	CC(C)c1ccc2c[c]c(C=O)cc2n1 + hydrogen atom ([H])	115.0
C-H	CC(C)c1ccc2[c]cc(C=O)cc2n1 + hydrogen atom ([H])	112.8
C-H	CC(C)c1[c]cc2ccc(C=O)cc2n1 + hydrogen atom ([H])	112.6
C-H	CC(C)c1c[c]c2ccc(C=O)cc2n1 + hydrogen atom ([H])	112.4
C-H	[CH2]C(C)c1ccc2ccc(C=O)cc2n1 + hydrogen atom ([H])	101.8
C-C	CC(C)c1ccc2cc[c]cc2n1 + formyl radical ([CH]=O)	99.4
C-C	isopropyl radical (C[CH]C) + O=Cc1ccc2cc[c]nc2c1	97.5
C-H	CC(C)c1ccc2ccc([C]=O)cc2n1 + hydrogen atom ([H])	91.3
C-H	C[C](C)c1ccc2ccc(C=O)cc2n1 + hydrogen atom ([H])	85.8
C-C	methyl radical ([CH3]) + C[CH]c1ccc2ccc(C=O)cc2n1	76.3

CC(=O)Oc1ccc(ON=O)cc1

bond	radicals formed	bond dissociation enthalpy (kcal/mol)
C-H	CC(=O)Oc1c[c]c(ON=O)cc1 + hydrogen atom ([H])	114.3
C-H	CC(=O)Oc1[c]cc(ON=O)cc1 + hydrogen atom ([H])	113.9
C-O	CC([O])=O + O=NOc1cc[c]cc1	100.1
C-H	[CH2]C(=O)Oc1ccc(ON=O)cc1 + hydrogen atom ([H])	98.5
C-C	methyl radical ([CH3]) + O=[C]Oc1ccc(ON=O)cc1	94.2
C-O	acetyl radical (C[C]=O) + [O]c1ccc(ON=O)cc1	74.6
C-O	CC(=O)Oc1cc[c]cc1 + [O]N=O	73.1
N-O	CC(=O)Oc1ccc([O])cc1 + [N]=O	18.6

COC(=O)C1CCCCC1(O)B(O)O

bond	radicals formed	bond dissociation enthalpy (kcal/mol)
B-O	COC(=O)C1CCCCC1(O)[B]O + hydroxyl radical ([OH])	148.8
O-H	COC(=O)C1CCCCC1(O)B([O])O + hydrogen atom ([H])	113.2
O-H	COC(=O)C1CCCCC1([O])B(O)O + hydrogen atom ([H])	103.8
C-O	methoxy radical (C[O]) + O=[C]C1CCCCC1(O)B(O)O	101.5
C-H	COC(=O)C1[CH]CCCC1(O)B(O)O + hydrogen atom ([H])	100.2
C-H	COC(=O)C1CCC[CH]C1(O)B(O)O + hydrogen atom ([H])	100.0
C-H	[CH2]OC(=O)C1CCCCC1(O)B(O)O + hydrogen atom ([H])	99.8
C-H	COC(=O)C1CC[CH]CC1(O)B(O)O + hydrogen atom ([H])	99.8
C-H	COC(=O)C1C[CH]CCC1(O)B(O)O + hydrogen atom ([H])	98.8
C-C	CO[C]=O + OB(O)C1(O)[CH]CCCC1	95.8
C-B	COC(=O)C1CCCC[C]1O + O[B]O	94.5
C-H	COC(=O)[C]1CCCCC1(O)B(O)O + hydrogen atom ([H])	92.9
C-O	methyl radical ([CH3]) + [O]C(=O)C1CCCCC1(O)B(O)O	89.2
C-O	COC(=O)C1CCCC[C]1B(O)O + hydroxyl radical ([OH])	88.8

CN(C)c1nn[nH]n1

bond	radicals formed	bond dissociation enthalpy (kcal/mol)
C-N	C[N]C + [c]1nn[nH]n1	109.0
C-H	[CH2]N(C)c1nn[nH]n1 + hydrogen atom ([H])	92.7
N-H	CN(C)C1=N[N]N=N1 + hydrogen atom ([H])	89.7
C-N	methyl radical ([CH3]) + C[N]c1nn[nH]n1	77.4